# Calculated conformers (gas phase, atoms numbered as in the SMILES, hydrogens last, ±0.004 eV)

## CN(C)[C@@H](N)C(=O)OCCN

| conformer | shape | energy above the lowest (eV) |
| --- | --- | --- |
| 1 | C1-N2-C4-N5 163°; N2-C4-N5-H19 -46°; N2-C4-C6-O7 82°; C4-C6-O8-C9 180°; C6-O8-C9-C10 84° | 0.000 |
| 2 | C1-N2-C4-N5 161°; N2-C4-N5-H19 -38°; N2-C4-C6-O7 -91°; C4-C6-O8-C9 -176°; C6-O8-C9-C10 -84° | 0.002 |
| 3 | C1-N2-C4-N5 -175°; N2-C4-N5-H19 -172°; N2-C4-C6-O7 123°; C4-C6-O8-C9 179°; C6-O8-C9-C10 -171° | 0.039 |
| 4 | C1-N2-C4-N5 -70°; N2-C4-N5-H19 -44°; N2-C4-C6-O7 81°; C4-C6-O8-C9 176°; C6-O8-C9-C10 84° | 0.042 |
| 5 | C1-N2-C4-N5 164°; N2-C4-N5-H19 -62°; N2-C4-C6-O7 19°; C4-C6-O8-C9 -180°; C6-O8-C9-C10 -82° | 0.087 |

## COCCC(=O)Oc1ccccc1

| conformer | shape | energy above the lowest (eV) |
| --- | --- | --- |
| 1 | C1-O2-C3-C4 -173°; O2-C3-C4-C5 65°; C3-C4-C5-O6 43°; C4-C5-O7-C8 178°; C5-O7-C8-C9 117° | 0.000 |
| 2 | C1-O2-C3-C4 177°; O2-C3-C4-C5 -57°; C3-C4-C5-O6 130°; C4-C5-O7-C8 176°; C5-O7-C8-C9 -63° | 0.012 |
| 3 | C1-O2-C3-C4 -179°; O2-C3-C4-C5 -179°; C3-C4-C5-O6 4°; C4-C5-O7-C8 -179°; C5-O7-C8-C9 119° | 0.015 |
| 4 | C1-O2-C3-C4 -180°; O2-C3-C4-C5 180°; C3-C4-C5-O6 2°; C4-C5-O7-C8 -179°; C5-O7-C8-C9 75° | 0.016 |
| 5 | C1-O2-C3-C4 177°; O2-C3-C4-C5 -58°; C3-C4-C5-O6 135°; C4-C5-O7-C8 178°; C5-O7-C8-C9 74° | 0.025 |

## O=C(/C=C(\O)F)CF

| conformer | shape | energy above the lowest (eV) |
| --- | --- | --- |
| 1 | O1-C2-C3-C4 0°; C3-C4-O5-H10 0°; O1-C2-C7-F8 180°; hydrogen bond O5-H···O1 1.55 Å | 0.000 |
| 2 | O1-C2-C3-C4 0°; C3-C4-O5-H10 0°; O1-C2-C7-F8 0°; hydrogen bond O5-H···O1 1.59 Å | 0.113 |